A distorted molecule: calculated positions (Å) and forces (eV/Å, ±0.009); atoms in the order of the SMILES, hydrogens last

## C=C(Cl)/C=C\COC

Energy above the relaxed shape: 3.94 eV

atom  x (Å)  y (Å)  z (Å)  Fx (eV/Å)  Fy (eV/Å)  Fz (eV/Å)
C1    -1.67  1.02   0.48   -1.33      2.53       4.31
C2    -1.69  1.32   -0.80  2.02       -3.05      0.62
Cl3   -2.36  2.77   -1.42  0.29       -0.37      -0.39
C4    -1.02  0.18   -1.58  -9.73      6.32       -5.35
C5    0.10   -0.35  -1.51  3.48       -5.63      -0.66
C6    0.88   -0.34  -0.31  5.93       6.34       -4.94
O7    0.67   -1.16  0.63   -7.11      -4.35      -2.26
C8    1.41   -1.04  1.61   8.07       -0.90      10.30
H9    -2.00  1.78   1.28   0.17       -0.97      -1.46
H10   -1.35  0.12   1.00   0.22       -0.12      -1.01
H11   -1.74  0.16   -2.57  2.20       -0.82      1.91
H12   0.36   -1.15  -2.25  -0.25      1.01       0.65
H13   0.89   0.82   0.00   0.33       -2.19      0.12
H14   1.98   -0.60  -0.75  -1.48      1.04       1.18
H15   1.21   -1.89  2.45   0.23       1.85       -2.01
H16   1.39   -0.04  2.21   -0.18      -1.23      -1.27
H17   2.64   -1.22  1.37   -2.88      0.56       0.26